Enthalpies of isomers, calculated (isolated molecules, 298.15 K, from a machine-learned potential, ±0.9 kJ/mol):

**C11H12O**

isomer: relative enthalpy (kJ/mol)
C=C[C@H](c1ccccc1)[C@@H]1CO1: 0.0
C=C[C@H](c1ccccc1)[C@H]1CO1: 0.6

**C8H12O2**

CC(=O)C/C=C(\O)C1CC1: 0.0
CC(=O)C/C=C(/O)C1CC1: 26.7